Calculated conformers (gas phase, atoms numbered as in the SMILES, hydrogens last, ±0.4 kJ/mol)

**CNc1ccc2ncoc2c1C(=O)[C@H]1CC[C@H]2CCC[C@@H]2C1**

conformer	shape	ΔE (kJ/mol)
1	C1-N2-C3-C4 0°; C10-C11-C12-O13 -169°; C11-C12-C14-C15 65°; C12 on C14 axial; C18 on C17 equatorial; C20 on C21 equatorial; hydrogen bond N2-H···O13 1.80 Å	0.0
2	C1-N2-C3-C4 1°; C10-C11-C12-O13 178°; C11-C12-C14-C15 80°; hydrogen bond N2-H···O13 1.78 Å	17.1
3	C1-N2-C3-C4 2°; C10-C11-C12-O13 179°; C11-C12-C14-C15 78°; hydrogen bond N2-H···O13 1.78 Å	17.1
4	C1-N2-C3-C4 1°; C10-C11-C12-O13 175°; C11-C12-C14-C15 164°; hydrogen bond N2-H···O13 1.78 Å	17.9
5	C1-N2-C3-C4 -163°; C10-C11-C12-O13 122°; C11-C12-C14-C15 -167°; C12 on C14 axial; C18 on C17 equatorial; C20 on C21 equatorial	40.2

**CNc1ccc2ncoc2c1C(=O)[C@H]1CC[C@@H]2CCC[C@H]2C1**

conformer	shape	ΔE (kJ/mol)
1	C1-N2-C3-C4 0°; C10-C11-C12-O13 178°; C11-C12-C14-C15 159°; C12 on C14 equatorial; C18 on C17 equatorial; C20 on C21 equatorial; hydrogen bond N2-H···O13 1.78 Å	0.0
2	C1-N2-C3-C4 0°; C10-C11-C12-O13 176°; C11-C12-C14-C15 163°; C12 on C14 equatorial; C18 on C17 equatorial; C20 on C21 equatorial; hydrogen bond N2-H···O13 1.79 Å	0.1
3	C1-N2-C3-C4 0°; C10-C11-C12-O13 -177°; C11-C12-C14-C15 76°; C12 on C14 equatorial; C18 on C17 equatorial; C20 on C21 equatorial; hydrogen bond N2-H···O13 1.78 Å	0.2

**CNc1ccc2ncoc2c1C(=O)[C@H]1CC[C@@H]2CCC[C@@H]2C1**

conformer	shape	ΔE (kJ/mol)
1	C1-N2-C3-C4 0°; C10-C11-C12-O13 179°; C11-C12-C14-C15 160°; C12 on C14 equatorial; C18 on C17 equatorial; C20 on C21 axial; hydrogen bond N2-H···O13 1.78 Å	0.0
2	C1-N2-C3-C4 1°; C10-C11-C12-O13 -168°; C11-C12-C14-C15 66°; C12 on C14 axial; C18 on C17 axial; C20 on C21 equatorial; hydrogen bond N2-H···O13 1.80 Å	8.6
3	C1-N2-C3-C4 1°; C10-C11-C12-O13 -172°; C11-C12-C14-C15 71°; hydrogen bond N2-H···O13 1.79 Å	14.4

**CNc1ccc2nncnc2c1**

conformer	shape	ΔE (kJ/mol)
1	C1-N2-C3-C4 171°	0.0
2	C1-N2-C3-C4 17°	6.9